# Proton affinities, computed (isolated molecules, 298.15 K, from a machine-learned potential, ±2 kJ/mol)

## CC(C)(C)c1cccc(C#N)c1

ion formed: atom | proton affinity (kJ/mol)
CC(C)(C)c1cccc(C#[NH+])c1: N | 827

## CC(C)(C)c1cccc(CN)c1

CC(C)(C)c1cccc(C[NH3+])c1: N | 933

## CC(C)c1cccc(CO)c1

CC(C)c1cccc(C[OH2+])c1: O | 809